## Geometry and vibrations, computed (gas phase, Å, at the energy minimum)

### FC(F)(F)O[C@]12CC[C@H]1[C@@H](/C=C/c1cnncn1)CS2, C12H12F3N3OS

Frequencies (harmonic, cm-1): 24, 29, 35, 40, 80, 90, 103, 131, 154, 186, 218, 245, 268, 280, 307, 344, 362, 377, 415, 467, 488, 530, 547, 559, 590, 628, 644, 667, 676, 707, 722, 759, 804, 807, 834, 868, 895, 898, 923, 933, 942, 975, 988, 993, 1009, 1011, 1059, 1067, 1092, 1119, 1126, 1132, 1144, 1151, 1172, 1193, 1215, 1232, 1250, 1256, 1264, 1272, 1274, 1283, 1307, 1313, 1327, 1338, 1344, 1359, 1394, 1480, 1481, 1495, 1506, 1554, 1595, 1704, 3050, 3064, 3086, 3090, 3098, 3125, 3146, 3154, 3161, 3165, 3188, 3203
Zero-point energy: 6.421 eV
Entropy at 298.15 K (vibrations below 60 cm^-1 counted as 60): 567.4 J/(mol K)
Rotational constants (GHz): 0.947, 0.108, 0.107

32
FC(F)(F)O[C@]12CC[C@H]1[C@@H](/C=C/c1cnncn1)CS2
C 0.3781 0.2250 1.2024
C -0.4393 -0.0645 -1.1502
C -1.5840 0.0994 -1.8215
H 0.1937 1.9620 -5.4861
S 1.0856 -2.2817 1.8560
H -2.5262 -0.2133 -1.3865
C -0.6927 1.6204 -4.9699
H 1.3125 -1.8953 -0.5157
H -0.1430 -2.8211 -0.1362
N -1.8345 1.7747 -5.6361
C -1.6432 0.6911 -3.1583
H 0.4836 0.2587 -1.6219
C 0.4709 -1.9775 0.1710
H 2.3594 -0.0108 0.2571
H 2.0131 1.6808 0.6647
C 0.8736 -0.5616 2.4204
O -0.0080 -0.4840 3.5430
H -0.2287 1.0722 1.5188
C 0.5158 -0.7328 4.7534
H 2.0410 1.1484 3.0777
N -2.9555 1.3665 -5.0408
C -0.3359 -0.6742 0.2069
C -2.8652 0.8368 -3.8303
H -1.3332 -0.8897 0.5971
N -0.5254 1.0983 -3.7547
F 1.3570 -1.7697 4.7514
H 3.0888 -0.2312 2.6548
F 1.1993 0.3114 5.2389
F -0.4726 -0.9889 5.5911
C 2.1610 0.2844 2.4282
H -3.7965 0.5180 -3.3817
C 1.8504 0.6482 0.9573

### FC(F)(F)O[C@]12CC[C@H]1[C@@H](/C=C\c1cnncn1)CS2, C12H12F3N3OS

Frequencies (harmonic, cm-1): 21, 28, 41, 43, 76, 93, 126, 143, 155, 192, 205, 245, 271, 292, 321, 362, 377, 400, 427, 466, 486, 526, 552, 582, 595, 628, 648, 675, 681, 706, 738, 750, 781, 808, 821, 835, 876, 897, 923, 932, 938, 974, 987, 992, 999, 1008, 1060, 1065, 1083, 1103, 1127, 1136, 1145, 1156, 1165, 1191, 1220, 1242, 1250, 1253, 1262, 1270, 1275, 1285, 1287, 1310, 1333, 1335, 1345, 1364, 1455, 1478, 1480, 1494, 1505, 1555, 1593, 1690, 3062, 3082, 3087, 3088, 3095, 3131, 3137, 3143, 3160, 3172, 3188, 3204
Zero-point energy: 6.428 eV
Entropy at 298.15 K (vibrations below 60 cm^-1 counted as 60): 562.9 J/(mol K)
Rotational constants (GHz): 0.637, 0.149, 0.136

32
FC(F)(F)O[C@]12CC[C@H]1[C@@H](/C=C\c1cnncn1)CS2
H -3.7718 -0.1931 -0.6095
C -3.0055 0.7004 1.1938
H -1.5627 1.4102 3.9926
O 2.8324 0.8554 -0.3609
C -4.2019 1.3866 1.4634
H -1.7846 -0.9581 -1.5761
F 4.6959 0.9125 -1.5804
H -0.2590 0.6083 0.5503
H 0.5918 -2.1649 -1.9253
C 0.1406 -1.4819 0.6849
C -1.7015 -0.4283 -0.6318
H -0.2107 -2.4043 0.2238
H -0.2292 -1.4339 1.7061
H 0.5720 -1.0096 -3.2740
C -2.8482 -0.0123 -0.0735
C -2.3245 1.3856 3.2261
S 1.9610 -1.4678 0.7013
H 2.8811 -0.3024 -2.7579
C 2.1315 -0.3384 -0.7192
F 4.6494 -0.3266 0.1681
C 0.7095 -0.0757 -1.2225
N -3.4425 2.0428 3.5115
N -2.0443 0.6979 2.1142
C 2.4678 -1.0239 -2.0565
C 4.1725 0.8070 -0.3514
H -5.0100 1.4091 0.7447
H 0.6553 0.9029 -1.6985
C 0.9449 -1.1956 -2.2712
N -4.4138 2.0384 2.5942
H 3.0930 -1.9101 -2.0150
F 4.6219 1.8237 0.3623
C -0.3103 -0.2538 -0.1136

### FC(F)(F)O[C@]12CC[C@@H]1[C@H](/C=C/c1cnncn1)CS2, C12H12F3N3OS

Frequencies (harmonic, cm-1): 18, 29, 35, 53, 78, 82, 91, 105, 194, 213, 225, 236, 261, 295, 319, 347, 362, 407, 452, 472, 497, 509, 527, 563, 570, 631, 636, 657, 689, 696, 712, 752, 802, 820, 841, 851, 871, 884, 901, 932, 950, 976, 985, 989, 1009, 1016, 1038, 1050, 1060, 1100, 1120, 1134, 1141, 1165, 1196, 1202, 1212, 1228, 1240, 1254, 1260, 1267, 1273, 1281, 1296, 1307, 1320, 1332, 1344, 1391, 1429, 1480, 1485, 1490, 1505, 1554, 1594, 1700, 3054, 3067, 3080, 3097, 3104, 3138, 3157, 3162, 3179, 3187, 3195, 3204
Zero-point energy: 6.423 eV
Entropy at 298.15 K (vibrations below 60 cm^-1 counted as 60): 566.7 J/(mol K)
Rotational constants (GHz): 0.535, 0.173, 0.152

32
FC(F)(F)O[C@]12CC[C@@H]1[C@H](/C=C/c1cnncn1)CS2
N -0.5200 -1.1012 -3.0147
H -0.9872 -1.5533 1.7551
H 1.6582 1.6975 3.4737
C -0.4423 -2.1500 -2.1994
H -2.5718 0.6583 0.7890
N -0.1671 -2.5746 -4.8637
F 1.8112 3.3084 -0.2237
C -0.5790 -1.9673 -0.7548
N -0.0884 -3.6271 -4.0483
C 0.1968 1.6085 1.8513
H -0.5567 -2.8675 -0.1506
C 0.5080 3.1820 0.0657
C -0.8245 -0.5777 1.2958
H -2.7085 -0.1236 2.3667
H 2.1803 0.3664 0.7305
S -1.4347 1.9214 2.5195
C -0.3757 -1.3823 -4.3102
H 2.2406 2.5543 2.0226
H -0.4327 -0.5544 -5.0028
C -0.2234 -3.4226 -2.7472
H 0.2355 -0.0786 3.0350
C 0.3583 0.1108 1.9673
O 0.1997 1.9278 0.4322
C 1.6452 1.7251 2.3875
C 1.8822 0.3033 1.7730
H -0.7198 0.1138 -0.8132
H 2.5362 -0.3706 2.3175
C -2.0226 0.3673 1.6810
C -0.7089 -0.7654 -0.1819
F 0.2305 4.0898 0.9993
H -0.1520 -4.3009 -2.1196
F -0.1674 3.4822 -1.0326

### FC(F)(F)O[C@]12CC[C@H]1CC[C@@H]2COc1ccc[nH]1, C13H16F3NO2

Frequencies (harmonic, cm-1): 28, 31, 40, 63, 71, 102, 119, 137, 190, 211, 236, 283, 294, 315, 340, 361, 404, 420, 471, 484, 512, 537, 599, 624, 629, 642, 656, 694, 702, 716, 737, 754, 756, 817, 839, 858, 875, 881, 893, 925, 950, 962, 975, 991, 1006, 1025, 1044, 1067, 1075, 1089, 1101, 1112, 1136, 1142, 1171, 1177, 1186, 1219, 1227, 1232, 1257, 1261, 1276, 1280, 1282, 1295, 1301, 1316, 1320, 1334, 1344, 1363, 1372, 1426, 1433, 1476, 1494, 1496, 1509, 1513, 1530, 1538, 1628, 3022, 3050, 3054, 3066, 3070, 3076, 3096, 3102, 3128, 3130, 3145, 3150, 3254, 3271, 3284, 3694
Zero-point energy: 7.673 eV
Entropy at 298.15 K (vibrations below 60 cm^-1 counted as 60): 550.7 J/(mol K)
Rotational constants (GHz): 0.657, 0.216, 0.179

35
FC(F)(F)O[C@]12CC[C@H]1CC[C@@H]2COc1ccc[nH]1
C 3.6817 -3.3228 0.5508
H -2.6386 -0.2846 -1.1909
C -2.1233 -0.0627 0.9010
N 2.0001 -3.7233 -0.8364
H -1.4722 -0.5614 1.6203
H 2.9968 -1.2319 1.0263
H -3.7253 1.7169 -0.2437
C -2.8307 2.2692 0.0387
H -1.6856 -1.6327 -0.5829
F 0.7614 2.4383 2.0623
H 1.3853 -4.1651 -1.4924
H -3.1530 -0.2519 1.2033
H 0.6558 -0.4490 0.7695
C 0.6731 3.0658 0.8803
C -0.7864 1.5970 -0.3303
F -0.3127 3.9665 1.0013
C 3.1380 -4.2663 -0.2750
C -1.8231 -0.5565 -0.5179
H 3.4515 -5.2649 -0.5160
C -1.8115 1.4284 0.8478
H 1.5908 0.1020 -0.6257
H 4.5772 -3.4415 1.1345
O 0.5000 2.2243 -0.1373
F 1.8075 3.7205 0.6914
C 0.6932 -0.4368 -0.3243
H -2.0796 2.0569 -2.0710
H -1.5405 1.8500 1.8093
C -1.8015 2.4620 -1.0992
H -1.4648 3.4871 -1.2233
H -0.4303 0.2543 -1.9988
C 1.8335 -2.4563 -0.3692
C -0.5508 0.2034 -0.9153
C 2.8532 -2.1570 0.4987
H -3.1262 3.1938 0.5265
O 0.7572 -1.7717 -0.8121

### FC(F)(F)O[C@]12CC[C@@H]1CC[C@@H]2COc1ccc[nH]1, C13H16F3NO2

Frequencies (harmonic, cm-1): 24, 38, 43, 72, 84, 113, 135, 171, 184, 214, 246, 258, 291, 296, 346, 392, 421, 426, 463, 479, 523, 561, 572, 616, 624, 636, 643, 656, 698, 701, 728, 749, 759, 807, 815, 856, 858, 891, 900, 918, 942, 964, 986, 993, 1012, 1043, 1044, 1053, 1079, 1094, 1105, 1125, 1140, 1144, 1171, 1187, 1190, 1210, 1221, 1239, 1255, 1257, 1262, 1275, 1281, 1284, 1289, 1302, 1309, 1322, 1340, 1394, 1412, 1428, 1437, 1489, 1492, 1508, 1511, 1513, 1529, 1538, 1629, 3016, 3030, 3058, 3062, 3073, 3084, 3092, 3096, 3110, 3138, 3157, 3170, 3253, 3271, 3284, 3694
Zero-point energy: 7.674 eV
Entropy at 298.15 K (vibrations below 60 cm^-1 counted as 60): 543.9 J/(mol K)
Rotational constants (GHz): 0.648, 0.251, 0.221

35
FC(F)(F)O[C@]12CC[C@@H]1CC[C@@H]2COc1ccc[nH]1
C -1.8754 1.1352 -0.9225
H 2.5796 1.7397 1.3387
C -1.8645 1.8390 2.4883
C 0.6942 2.8673 1.6208
C 0.8800 0.4526 0.8134
H 1.6156 -3.6274 -4.3337
C -1.7749 0.3945 1.8908
H 0.7665 0.1921 -1.3280
H -0.3660 -3.9491 -0.6482
C 1.1842 -0.3069 -0.4498
C -0.3446 1.9175 2.1902
H -2.6215 -0.0039 1.3428
H 1.2010 -0.1591 1.6583
H 0.1344 1.3603 3.0005
H 1.7881 2.1914 -0.1613
O -0.9894 1.6612 -0.0757
C 1.6095 1.8441 0.8560
F -3.1440 1.3723 -0.5533
F -1.7072 1.7020 -2.1118
C 0.4677 -4.2503 -2.5920
N 0.1966 -3.6054 -1.4026
C 1.4475 -2.2089 -2.6051
C 0.7857 -2.3794 -1.4153
H -2.4600 2.4905 1.8553
H 1.2484 3.4161 2.3785
H 0.2568 3.5796 0.9262
F -1.7594 -0.1853 -1.0692
H -1.4557 -0.3227 2.6442
C -0.5471 0.8963 1.0934
C 1.2372 -3.4130 -3.3498
H 2.0085 -1.3447 -2.9102
H -2.1746 1.9358 3.5244
H 2.2669 -0.3879 -0.5879
O 0.6277 -1.6072 -0.3197
H 0.0883 -5.2363 -2.7857

### FC(F)(F)O[C@]12CCC[C@H]1CCNC2, C9H14F3NO

Frequencies (harmonic, cm-1): 57, 79, 102, 126, 186, 201, 227, 288, 324, 361, 367, 405, 418, 472, 499, 534, 606, 628, 644, 679, 706, 773, 783, 815, 849, 849, 899, 910, 930, 969, 988, 1018, 1030, 1057, 1061, 1079, 1136, 1164, 1171, 1177, 1183, 1200, 1232, 1244, 1255, 1264, 1277, 1307, 1314, 1319, 1330, 1340, 1357, 1363, 1388, 1393, 1429, 1485, 1489, 1494, 1504, 1509, 1514, 1525, 2941, 2962, 3040, 3056, 3064, 3072, 3086, 3089, 3092, 3104, 3108, 3122, 3145, 3552
Zero-point energy: 6.368 eV
Entropy at 298.15 K (vibrations below 60 cm^-1 counted as 60): 450.9 J/(mol K)
Rotational constants (GHz): 1.191, 0.544, 0.456

28
FC(F)(F)O[C@]12CCC[C@H]1CCNC2
F -1.1280 1.8926 -2.4445
H -2.0480 -0.1103 -1.4205
C 0.7154 1.5769 1.3379
C 0.3354 -1.5742 1.2664
H 2.4852 0.9210 0.2562
H 1.0841 2.5740 1.1090
H -0.9997 2.1145 0.0467
C -0.1264 0.1765 -0.4838
H -0.3044 -3.0494 -0.1623
H 1.1214 -2.2114 1.6745
H -1.3140 0.7855 1.1402
C -1.2447 -0.7169 -1.0069
H -0.1013 -1.0216 2.1012
C -0.7503 -2.4165 0.6209
O 0.5954 0.7124 -1.6425
H -2.5687 -2.0483 -0.2375
C 0.9584 -0.6018 0.2648
F 0.7852 1.8843 -3.4387
H 0.4947 1.5527 2.4037
H 1.5546 -1.1626 -0.4575
H -0.8202 -1.3253 -1.8185
F 0.5392 2.9408 -1.5865
N -1.7692 -1.5226 0.0849
H 2.3092 0.1256 1.8153
H -1.2130 -3.0720 1.3574
C -0.5483 1.2463 0.5178
C 1.7606 0.5042 0.9534
C 0.1974 1.8257 -2.2509